Electron affinities of radicals (computed, gas phase, 298.15 K, machine-learned potential, ±2 kJ/mol):

{"radical": "O=C[C](S)NC(=O)c1ccccc1", "anion": "O=C[C-](S)NC(=O)c1ccccc1", "electron_affinity_kj_per_mol": 201.1}
{"radical": "[O]c1ncco1", "anion": "[O-]c1ncco1", "electron_affinity_kj_per_mol": 240.0}
{"radical": "O=CC([S])NC(=O)c1ccccc1", "anion": "O=CC([S-])NC(=O)c1ccccc1", "electron_affinity_kj_per_mol": 291.9}
{"radical": "O=CC(S)[N]C(=O)c1ccccc1", "anion": "O=CC(S)[N-]C(=O)c1ccccc1", "electron_affinity_kj_per_mol": 355.5}